Tautomers (calculated, gas phase, 298.15 K, ±1.4 to 4 kJ/mol)

{"tautomer_a": "CC(O)=CC(Cl)CCN", "tautomer_b": "CC(=O)CC(Cl)CCN", "delta_h_a_to_b_kj_per_mol": -33, "delta_g_a_to_b_kj_per_mol": -42}
{"tautomer_a": "C=C(O)CC(Cl)CCN", "tautomer_b": "CC(=O)CC(Cl)CCN", "delta_h_a_to_b_kj_per_mol": -47, "delta_g_a_to_b_kj_per_mol": -49}
{"tautomer_a": "OC(O)=CC(O)C(O)[SiH3]", "tautomer_b": "O=C(O)CC(O)C(O)[SiH3]", "delta_h_a_to_b_kj_per_mol": -106, "delta_g_a_to_b_kj_per_mol": -106}
{"tautomer_a": "N=C(O)CNCC(F)(F)F", "tautomer_b": "NC(=O)CNCC(F)(F)F", "delta_h_a_to_b_kj_per_mol": -52, "delta_g_a_to_b_kj_per_mol": -54}
{"tautomer_a": "NC(O)=CNCC(F)(F)F", "tautomer_b": "NC(=O)CNCC(F)(F)F", "delta_h_a_to_b_kj_per_mol": -86, "delta_g_a_to_b_kj_per_mol": -87}
{"tautomer_a": "O=[N+]([O-])CC(O)=NCCc1ccccc1", "tautomer_b": "O=C(C[N+](=O)[O-])NCCc1ccccc1", "delta_h_a_to_b_kj_per_mol": -57, "delta_g_a_to_b_kj_per_mol": -59}
{"tautomer_a": "O=[N+]([O-])C=C(O)NCCc1ccccc1", "tautomer_b": "O=C(C[N+](=O)[O-])NCCc1ccccc1", "delta_h_a_to_b_kj_per_mol": -37, "delta_g_a_to_b_kj_per_mol": -40}
{"tautomer_a": "[O-][N+](O)=C=C(O)NCCc1ccccc1", "tautomer_b": "O=C(C[N+](=O)[O-])NCCc1ccccc1", "delta_h_a_to_b_kj_per_mol": -231, "delta_g_a_to_b_kj_per_mol": -232}
{"tautomer_a": "O=C(C=[N+]([O-])O)NCCc1ccccc1", "tautomer_b": "O=C(C[N+](=O)[O-])NCCc1ccccc1", "delta_h_a_to_b_kj_per_mol": -26, "delta_g_a_to_b_kj_per_mol": -29}
{"tautomer_a": "O=S(=O)(C#Cc1nc2ncc[nH]c-2n1)NC1NC2CCCCC2S1", "tautomer_b": "O=S(=O)(C#Cc1nc2nccnc2[nH]1)NC1NC2CCCCC2S1", "delta_h_a_to_b_kj_per_mol": -64, "delta_g_a_to_b_kj_per_mol": -63}
{"tautomer_a": "C=C(C)COC(=C)O", "tautomer_b": "C=C(C)COC(C)=O", "delta_h_a_to_b_kj_per_mol": -108, "delta_g_a_to_b_kj_per_mol": -111}
{"tautomer_a": "C#CCOC(O)=NCCC", "tautomer_b": "C#CCOC(=O)NCCC", "delta_h_a_to_b_kj_per_mol": -80, "delta_g_a_to_b_kj_per_mol": -82}
{"tautomer_a": "C#CCN=C(O)C(N)C(F)(F)F", "tautomer_b": "C#CCNC(=O)C(N)C(F)(F)F", "delta_h_a_to_b_kj_per_mol": -57, "delta_g_a_to_b_kj_per_mol": -59}
{"tautomer_a": "C#CCNC(O)=C(N)C(F)(F)F", "tautomer_b": "C#CCNC(=O)C(N)C(F)(F)F", "delta_h_a_to_b_kj_per_mol": -73, "delta_g_a_to_b_kj_per_mol": -75}
{"tautomer_a": "C#CCNC(O)C(=N)C(F)(F)F", "tautomer_b": "C#CCNC(=O)C(N)C(F)(F)F", "delta_h_a_to_b_kj_per_mol": -106, "delta_g_a_to_b_kj_per_mol": -109}
{"tautomer_a": "O=C(C(O)=CCl)c1ccccc1", "tautomer_b": "O=C(CCl)C(=O)c1ccccc1", "delta_h_a_to_b_kj_per_mol": -7, "delta_g_a_to_b_kj_per_mol": -10}
{"tautomer_a": "C#CC(CC(=C)O)(OC)OC", "tautomer_b": "C#CC(CC(C)=O)(OC)OC", "delta_h_a_to_b_kj_per_mol": -41, "delta_g_a_to_b_kj_per_mol": -43}
{"tautomer_a": "C#CC(C=C(C)O)(OC)OC", "tautomer_b": "C#CC(CC(C)=O)(OC)OC", "delta_h_a_to_b_kj_per_mol": -27, "delta_g_a_to_b_kj_per_mol": -27}
{"tautomer_a": "C=Cc1cc(OC(=C)O)c(CO)o1", "tautomer_b": "C=Cc1cc(OC(C)=O)c(CO)o1", "delta_h_a_to_b_kj_per_mol": -115, "delta_g_a_to_b_kj_per_mol": -116}
{"tautomer_a": "OC(=CCl)OCCl", "tautomer_b": "O=C(CCl)OCCl", "delta_h_a_to_b_kj_per_mol": -86, "delta_g_a_to_b_kj_per_mol": -87}